Calculated positions (Å), relaxed molecules. Atoms in the order of the SMILES, hydrogens last

C1: at (-1.437, 2.273, 0.853)
C2: at (-1.039, 1.259, 0.070)
C3: at (-1.804, 0.870, -1.160)
C4: at (0.165, 0.504, 0.414)
C5: at (0.662, -0.520, -0.290)
C6: at (1.894, -1.270, 0.098)
N7: at (1.584, -2.696, 0.223)
H8: at (-2.324, 2.846, 0.624)
H9: at (-0.878, 2.545, 1.738)
H10: at (-2.136, -0.167, -1.099)
H11: at (-1.179, 0.957, -2.050)
H12: at (-2.677, 1.505, -1.287)
H13: at (0.684, 0.820, 1.314)
H14: at (0.160, -0.869, -1.185)
H15: at (2.642, -1.172, -0.692)
H16: at (2.317, -0.824, 1.003)
H17: at (0.945, -2.840, 0.994)
H18: at (2.421, -3.224, 0.430)

SMILES: C=C(C)/C=C/CN


N1: at (-3.518, -0.343, -2.866)
C2: at (-2.468, -0.664, -1.998)
C3: at (-1.451, -1.530, -2.401)
C4: at (-0.378, -1.791, -1.558)
C5: at (-0.281, -1.204, -0.299)
C6: at (0.887, -1.497, 0.580)
C7: at (0.748, -1.574, 2.078)
C8: at (1.328, -0.503, 1.621)
C9: at (1.895, 0.799, 1.759)
C10: at (2.316, 1.621, 0.742)
C11: at (2.811, 2.863, 1.210)
C12: at (2.758, 2.964, 2.573)
S13: at (2.105, 1.557, 3.294)
C14: at (-1.301, -0.336, 0.094)
C15: at (-2.377, -0.068, -0.739)
H16: at (-3.722, -1.061, -3.542)
H17: at (-4.359, -0.048, -2.395)
H18: at (-1.499, -1.995, -3.377)
H19: at (0.402, -2.467, -1.889)
H20: at (1.650, -2.108, 0.102)
H21: at (0.345, -2.136, 2.900)
H22: at (2.258, 1.328, -0.296)
H23: at (3.188, 3.646, 0.571)
H24: at (3.068, 3.792, 3.188)
H25: at (-1.251, 0.139, 1.065)
H26: at (-3.151, 0.617, -0.417)

SMILES: Nc1ccc([C@@H]2C=C2c2cccs2)cc1


N1: at (-0.548, -3.440, -0.622)
C2: at (-0.243, -2.211, -0.079)
C3: at (0.876, -1.561, 0.288)
C4: at (0.116, -0.391, 0.884)
C5: at (0.323, 0.950, 0.267)
C6: at (0.212, 2.185, 0.845)
C7: at (0.427, 3.254, -0.069)
C8: at (0.700, 2.808, -1.331)
S9: at (0.706, 1.096, -1.407)
C10: at (-1.185, -1.160, 0.447)
H11: at (0.212, -3.898, -1.096)
H12: at (-1.398, -3.462, -1.160)
H13: at (1.933, -1.774, 0.216)
H14: at (0.189, -0.293, 1.969)
H15: at (-0.016, 2.319, 1.893)
H16: at (0.387, 4.298, 0.196)
H17: at (0.912, 3.391, -2.210)
H18: at (-1.827, -1.476, 1.270)
H19: at (-1.775, -0.633, -0.303)

SMILES: NC1=C[C@@H](c2cccs2)C1